**Electron affinities of radicals (calculated, gas phase, 298.15 K, ±0.5 kcal/mol)**

| radical | anion | electron affinity (kcal/mol) |
| --- | --- | --- |
| [NH]C(=O)c1ccc(C(F)(F)F)nn1 | [NH-]C(=O)c1ccc(C(F)(F)F)nn1 | 80.9 |
| [O]Cc1cc(C2CC2)no1 | [O-]Cc1cc(C2CC2)no1 | 55.7 |
| [NH]c1cc(CO)[nH]n1 | [NH-]c1cc(CO)[nH]n1 | 32.7 |
| Nc1cc(C[O])[nH]n1 | Nc1cc(C[O-])[nH]n1 | 58.0 |
| NC1=N[N]C(CO)=C1 | Nc1cc(CO)[n-]n1 | 58.5 |
| [CH2]C(=O)OC1CNC1=O | [CH2-]C(=O)OC1CNC1=O | 49.0 |
| CC(=O)O[C]1CNC1=O | CC(=O)O[C-]1CNC1=O | 44.4 |
| CC(=O)OC1C[N]C1=O | CC(=O)OC1C[N-]C1=O | 72.6 |
| CC[C]1C(=O)NC(=O)C1P(C)C | CC[C-]1C(=O)NC(=O)C1P(C)C | 47.9 |
| CCC1C(=O)[N]C(=O)C1P(C)C | CCC1C(=O)[N-]C(=O)C1P(C)C | 91.5 |
| CCC1[C](P(C)C)C(=O)NC1=O | CCC1C(=O)NC(=O)[C-]1P(C)C | 53.7 |
| [CH2]C(=O)OCNC(=O)OCC(C)C | [CH2-]C(=O)OCNC(=O)OCC(C)C | 49.5 |
| CC(=O)OC[N]C(=O)OCC(C)C | CC(=O)OC[N-]C(=O)OCC(C)C | 72.3 |
| COCC#C[CH]C(C)=O | COCC#C[CH-]C(C)=O | 51.8 |
| [CH2]C(=O)CC#CCOC | [CH2-]C(=O)CC#CCOC | 48.8 |
| C=Cc1cc([O])ccn1 | C=Cc1cc([O-])ccn1 | 70.4 |
| [CH2]C(=O)OC=COCC(=C)NC(C)=O | C=C(COC=COC([CH2-])=O)NC(C)=O | 61.6 |
| C=C(COC=COC(C)=O)[N]C(C)=O | C=C(COC=COC(C)=O)[N-]C(C)=O | 63.5 |
| [CH2]C(=O)NC(=C)COC=COC(C)=O | C=C(COC=COC(C)=O)NC([CH2-])=O | 43.1 |
| [CH2]C(=O)C1(S)CCCCNC1 | [CH2-]C(=O)C1(S)CCCCNC1 | 52.8 |
| CC(=O)C1([S])CCCCNC1 | CC(=O)C1([S-])CCCCNC1 | 61.2 |
| CC(=O)C1(S)CCCC[N]C1 | CC(=O)C1(S)CCCC[N-]C1 | 34.0 |